Electron affinities of radicals (computed, gas phase, 298.15 K, from a machine-learned potential, ±2 kJ/mol)

radical: anion; electron affinity (kJ/mol)
[CH2]C(=O)NCNC(=O)NCCO: [CH2-]C(=O)NCNC(=O)NCCO; 246
CC(=O)[N]CNC(=O)NCCO: CC(=O)[N-]CNC(=O)NCCO; 315
CC(=O)NC[N]C(=O)NCCO: CC(=O)NC[N-]C(=O)NCCO; 309
CC(=O)NCNC(=O)[N]CCO: CC(=O)NCNC(=O)[N-]CCO; 304
[C]#CC1CN([N+](=O)[O-])CCO1: [C-]#CC1CN([N+](=O)[O-])CCO1; 344